Computed enthalpies of homolysis (isolated molecules, 298.15 K, machine-learned potential, ±1.9 kJ/mol)

**CC(C)C(Cl)CO**

bond  radicals formed         enthalpy of homolysis (kJ/mol)
C-C   CC(C)[CH]Cl + [CH2]O    359
C-C   [CH3] + C[CH]C(Cl)CO    361
C-Cl  CC(C)[CH]CO + [Cl]      363
C-C   C[CH]C + OC[CH]Cl       368
C-H   CC(C)C(Cl)[CH]O + [H]   395
C-H   C[C](C)C(Cl)CO + [H]    396
C-O   [CH2]C(Cl)C(C)C + [OH]  398
C-H   CC(C)[C](Cl)CO + [H]    407
C-H   [CH2]C(C)C(Cl)CO + [H]  426
O-H   CC(C)C(Cl)C[O] + [H]    444

**COc1ccc(C(Cl)CO)cc1**

bond  radicals formed                enthalpy of homolysis (kJ/mol)
C-O   [CH3] + [O]c1ccc(C(Cl)CO)cc1   275
C-Cl  COc1ccc([CH]CO)cc1 + [Cl]      313
C-C   COc1ccc([CH]Cl)cc1 + [CH2]O    316
C-H   COc1ccc([C](Cl)CO)cc1 + [H]    371
C-H   COc1ccc(C(Cl)[CH]O)cc1 + [H]   395
C-O   [CH2]C(Cl)c1ccc(OC)cc1 + [OH]  400
C-H   [CH2]Oc1ccc(C(Cl)CO)cc1 + [H]  409
C-O   C[O] + OCC(Cl)c1cc[c]cc1       428
C-C   COc1cc[c]cc1 + OC[CH]Cl        433
O-H   COc1ccc(C(Cl)C[O])cc1 + [H]    449
C-H   COc1[c]cc(C(Cl)CO)cc1 + [H]    472
C-H   COc1c[c]c(C(Cl)CO)cc1 + [H]    472

**CS(=O)(=O)C(Cl)CO**

bond  radicals formed              enthalpy of homolysis (kJ/mol)
C-S   C[S](=O)=O + OC[CH]Cl        282
C-S   [CH3] + O=[S](=O)C(Cl)CO     307
C-Cl  CS(=O)(=O)[CH]CO + [Cl]      341
C-C   CS(=O)(=O)[CH]Cl + [CH2]O    365
C-H   CS(=O)(=O)C(Cl)[CH]O + [H]   391
C-O   [CH2]C(Cl)S(C)(=O)=O + [OH]  400
C-H   CS(=O)(=O)[C](Cl)CO + [H]    411
C-H   [CH2]S(=O)(=O)C(Cl)CO + [H]  440
O-H   CS(=O)(=O)C(Cl)C[O] + [H]    452

**O=C(O)CC(Cl)CO**

bond  radicals formed           enthalpy of homolysis (kJ/mol)
C-Cl  O=C(O)C[CH]CO + [Cl]      351
C-C   [CH2]C(=O)O + OC[CH]Cl    356
C-C   O=C(O)C[CH]Cl + [CH2]O    361
C-C   O=[C]O + [CH2]C(Cl)CO     381
C-H   O=C(O)CC(Cl)[CH]O + [H]   397
C-O   [CH2]C(Cl)CC(=O)O + [OH]  397
C-H   O=C(O)[CH]C(Cl)CO + [H]   398
C-H   O=C(O)C[C](Cl)CO + [H]    404
O-H   [O]CC(Cl)CC(=O)O + [H]    444
C-O   O=[C]CC(Cl)CO + [OH]      456
O-H   [O]C(=O)CC(Cl)CO + [H]    461

**O=[N+]([O-])C(Cl)CO**

bond  radicals formed                enthalpy of homolysis (kJ/mol)
C-N   O=[N+][O-] + OC[CH]Cl          231
C-Cl  O=[N+]([O-])[CH]CO + [Cl]      326
C-C   O=[N+]([O-])[CH]Cl + [CH2]O    352
C-H   O=[N+]([O-])C(Cl)[CH]O + [H]   388
C-H   O=[N+]([O-])[C](Cl)CO + [H]    395
C-O   [CH2]C(Cl)[N+](=O)[O-] + [OH]  399
O-H   [O]CC(Cl)[N+](=O)[O-] + [H]    452

**OCC(Cl)B(O)O**

bond  radicals formed         enthalpy of homolysis (kJ/mol)
C-Cl  OC[CH]B(O)O + [Cl]      331
C-C   [CH2]O + OB(O)[CH]Cl    337
C-H   OC[C](Cl)B(O)O + [H]    386
C-H   O[CH]C(Cl)B(O)O + [H]   396
C-O   [OH] + [CH2]C(Cl)B(O)O  402
C-B   OC[CH]Cl + O[B]O        433
O-H   [O]CC(Cl)B(O)O + [H]    450
O-H   [O]B(O)C(Cl)CO + [H]    490
B-O   O[B]C(Cl)CO + [OH]      628